**Conformers (calculated, isolated molecules, atoms numbered as in the SMILES, hydrogens last, machine-learned potential, ±0.004 eV)**

**N#Cc1ccc(CC(=O)OC(=O)CC=O)cc1**

conformer,shape,ΔE (eV)
1,C5-C6-C7-C8 -74°; C6-C7-C8-O9 -8°; C7-C8-O10-C11 -156°; C8-O10-C11-O12 -161°; O10-C11-C13-C14 48°,0.000
2,C5-C6-C7-C8 -62°; C6-C7-C8-O9 136°; C7-C8-O10-C11 -45°; C8-O10-C11-O12 -19°; O10-C11-C13-C14 -59°,0.015
3,C5-C6-C7-C8 -72°; C6-C7-C8-O9 26°; C7-C8-O10-C11 -42°; C8-O10-C11-O12 -19°; O10-C11-C13-C14 -80°,0.038
4,C5-C6-C7-C8 80°; C6-C7-C8-O9 -102°; C7-C8-O10-C11 -165°; C8-O10-C11-O12 -141°; O10-C11-C13-C14 144°,0.079

**CS(=O)(=O)c1cocc1/C=N/O**

conformer,shape,ΔE (eV)
1,C1-S2-C5-C6 -105°; C8-C9-C10-N11 20°; C10-N11-O12-H19 -179°,0.000
2,C1-S2-C5-C6 -116°; C8-C9-C10-N11 169°; C10-N11-O12-H19 -176°,0.001
3,C1-S2-C5-C6 -1°; C8-C9-C10-N11 0°; C10-N11-O12-H19 180°,0.156

**CS(=O)(=O)c1cocc1/C=N\O**

conformer,shape,ΔE (eV)
1,C1-S2-C5-C6 -104°; C8-C9-C10-N11 7°; C10-N11-O12-H19 180°,0.000
2,C1-S2-C5-C6 0°; C8-C9-C10-N11 0°; C10-N11-O12-H19 -180°,0.148

**OCCC1C=C1**

conformer,shape,ΔE (eV)
1,H7-O1-C2-C3 -55°; O1-C2-C3-C4 62°; C2-C3-C4-C5 -154°,0.000
2,H7-O1-C2-C3 61°; O1-C2-C3-C4 175°; C2-C3-C4-C5 83°,0.026
3,H7-O1-C2-C3 59°; O1-C2-C3-C4 180°; C2-C3-C4-C5 -144°,0.027
4,H7-O1-C2-C3 179°; O1-C2-C3-C4 177°; C2-C3-C4-C5 83°,0.027
5,H7-O1-C2-C3 -177°; O1-C2-C3-C4 64°; C2-C3-C4-C5 85°,0.029

**C[Si](C)(C)/C=C\[C@H](O)S(C)(=O)=O**

conformer,shape,ΔE (eV)
1,C1-Si2-C5-C6 18°; C5-C6-C7-O8 -155°; C6-C7-O8-H25 -172°; C6-C7-S9-C10 50°; hydrogen bond O8-H···O11 2.30 Å,0.000
2,C1-Si2-C5-C6 -64°; C5-C6-C7-O8 3°; C6-C7-O8-H25 -171°; C6-C7-S9-C10 54°; hydrogen bond O8-H···O11 2.28 Å,0.040
3,C1-Si2-C5-C6 178°; C5-C6-C7-O8 -125°; C6-C7-O8-H25 -59°; C6-C7-S9-C10 -176°,0.108

**C1=CC=CC(c2ccco2)C=C1**

conformer,shape,ΔE (eV)
1,C4-C5-C6-C7 -119°,0.000
2,C4-C5-C6-C7 -128°,0.021
3,C4-C5-C6-C7 -1°,0.076
4,C4-C5-C6-C7 -116°,0.162
5,C4-C5-C6-C7 -61°,0.166